Calculated positions (Å), molecules relaxed and distorted. Atoms in the order of the SMILES, hydrogens last

# CC(=O)[C@@H]1C[C@H]1/C=C\C(F)(F)F

Relaxed:
21
positions
C -1.700 -2.668 -0.979
C -0.806 -2.056 0.063
O -0.966 -2.244 1.250
C 0.299 -1.190 -0.435
C 1.539 -1.098 0.408
C 0.590 0.059 0.397
C 0.985 1.263 -0.344
C 0.644 2.541 -0.153
C -0.264 3.105 0.884
F 0.398 3.951 1.687
F -1.246 3.816 0.308
F -0.848 2.196 1.666
H -2.461 -3.279 -0.503
H -1.107 -3.274 -1.664
H -2.170 -1.879 -1.569
H 0.405 -1.095 -1.506
H 1.545 -1.706 1.299
H 2.479 -0.983 -0.110
H -0.037 0.158 1.266
H 1.666 1.079 -1.169
H 1.051 3.303 -0.801

0.165 eV higher:
21
positions
C -1.700 -2.668 -0.979
C -0.806 -2.056 0.063
O -0.966 -2.244 1.250
C 0.299 -1.190 -0.435
C 1.539 -1.098 0.408
C 0.590 0.059 0.397
C 0.985 1.263 -0.344
C 0.644 2.541 -0.153
C -0.264 3.105 0.884
F 0.398 3.951 1.687
F -1.246 3.816 0.308
F -0.848 2.196 1.666
H -2.461 -3.279 -0.503
H -1.107 -3.274 -1.664
H -2.170 -1.879 -1.569
H 0.415 -1.085 -1.613
H 1.545 -1.706 1.299
H 2.479 -0.983 -0.110
H -0.037 0.158 1.266
H 1.666 1.079 -1.169
H 1.051 3.303 -0.801

# COC/C(=N\Cc1ccncc1)OC

Relaxed:
28
positions
C 0.257 1.170 -2.003
O 1.167 1.560 -0.991
C 2.198 0.620 -0.816
C 1.696 -0.721 -0.311
N 0.965 -0.966 0.694
C 0.523 0.141 1.531
C -0.929 0.452 1.272
C -1.889 -0.556 1.267
C -3.216 -0.223 1.030
N -3.642 1.024 0.799
C -2.714 1.982 0.806
C -1.361 1.750 1.031
O 2.133 -1.715 -1.109
C 1.746 -3.031 -0.720
H -0.251 0.238 -1.741
H 0.771 1.044 -2.959
H -0.481 1.961 -2.086
H 2.887 1.047 -0.090
H 2.737 0.447 -1.751
H 1.110 1.052 1.402
H 0.630 -0.184 2.568
H -1.604 -1.584 1.438
H -3.977 -0.992 1.024
H -3.069 2.987 0.615
H -0.654 2.568 0.998
H 2.190 -3.693 -1.456
H 2.114 -3.257 0.279
H 0.662 -3.123 -0.721

5.577 eV higher:
28
positions
C 0.448 1.181 -2.096
O 1.153 1.644 -1.003
C 2.151 0.643 -0.667
C 1.764 -0.731 -0.280
N 0.974 -0.945 0.754
C 0.516 -0.020 1.586
C -0.806 0.444 1.278
C -1.933 -0.469 1.185
C -3.118 -0.165 0.907
N -3.559 1.022 0.853
C -2.695 1.981 0.698
C -1.345 1.753 1.155
O 2.175 -1.660 -1.108
C 1.744 -2.974 -0.765
H -0.166 0.271 -1.795
H 0.773 1.062 -2.952
H -0.487 1.923 -2.014
H 2.851 1.036 -0.062
H 2.647 0.532 -1.761
H 1.056 1.076 1.439
H 0.673 -0.167 2.550
H -1.396 -1.545 1.387
H -3.947 -1.006 1.086
H -3.108 3.002 0.650
H -0.651 2.763 1.075
H 2.251 -3.733 -1.400
H 2.061 -3.185 0.206
H 0.670 -3.200 -0.761

# CC(=O)C/C=C/CF

5.041 eV higher:
17
positions
C 2.071 2.080 1.166
C 1.006 0.766 1.279
O 0.655 0.161 2.229
C 0.904 0.345 -0.327
C -0.465 -0.719 -0.095
C -1.341 -0.748 -0.915
C -2.285 -1.889 -0.915
F -2.521 -2.319 -2.193
H 3.003 1.639 0.892
H 1.798 2.867 0.501
H 2.102 2.421 2.239
H 1.693 0.018 -0.583
H 0.326 1.244 -0.926
H 0.060 -1.580 0.399
H -1.617 0.057 -1.564
H -2.020 -2.711 -0.456
H -3.302 -1.445 -0.353

Relaxed:
17
positions
C 2.054 1.971 1.257
C 1.081 0.825 1.163
O 0.605 0.301 2.144
C 0.745 0.354 -0.242
C -0.236 -0.769 -0.271
C -1.374 -0.743 -0.961
C -2.352 -1.863 -0.954
F -2.545 -2.335 -2.251
H 3.034 1.644 0.904
H 1.740 2.795 0.618
H 2.133 2.306 2.286
H 1.688 0.057 -0.712
H 0.379 1.208 -0.816
H 0.007 -1.642 0.324
H -1.636 0.125 -1.555
H -1.995 -2.693 -0.346
H -3.328 -1.540 -0.589

# COC[C@@H](C)N[N+](=O)[O-]

3.619 eV higher:
19
positions
C 1.865 -0.133 2.004
O 1.163 -0.069 0.885
C -0.229 0.412 0.999
C -0.892 0.215 -0.437
C -0.034 1.358 -1.339
N -0.843 -1.135 -0.820
N -1.474 -1.391 -1.852
O -2.261 -0.604 -2.126
O -1.081 -2.197 -2.592
H 1.845 0.728 2.581
H 2.977 -0.496 2.061
H 1.370 -0.886 2.665
H -0.629 -0.393 1.806
H -0.202 1.390 1.494
H -1.941 0.586 -0.188
H -0.287 2.236 -0.966
H -0.555 1.177 -2.212
H 1.018 1.112 -1.464
H 0.198 -1.463 -0.795

Relaxed:
19
positions
C 1.874 -0.204 2.118
O 1.180 -0.153 0.891
C -0.145 0.303 1.056
C -0.815 0.301 -0.303
C -0.170 1.283 -1.269
N -0.752 -1.081 -0.771
N -1.415 -1.376 -1.942
O -2.386 -0.696 -2.224
O -0.995 -2.334 -2.571
H 1.943 0.790 2.568
H 2.872 -0.575 1.910
H 1.377 -0.877 2.821
H -0.686 -0.357 1.742
H -0.154 1.318 1.467
H -1.868 0.543 -0.166
H -0.273 2.300 -0.889
H -0.655 1.236 -2.242
H 0.890 1.063 -1.382
H 0.174 -1.484 -0.816